# Calculated deprotonation enthalpies (isolated molecules, 298.15 K, ±0.02 eV)

## C=Cc1ccccc1S

{"ion_formed": "C=Cc1ccccc1[S-]", "atom": "S", "deprotonation_enthalpy_ev": 14.604}

## CCc1ccccc1S

{"ion_formed": "CCc1ccccc1[S-]", "atom": "S", "deprotonation_enthalpy_ev": 14.683}

## COc1ccccc1S

{"ion_formed": "COc1ccccc1[S-]", "atom": "S", "deprotonation_enthalpy_ev": 14.802}